Computed reaction energies (isolated molecules, 298.15 K, from a machine-learned potential, ±0.03 eV)

{"reaction": "fluoromethylcyclopropane (FCC1CC1) + methane (C) ⇌ methylcyclopropane (CC1CC1) + fluoromethane (CF)", "type": "exchange of groups with methane", "reaction_enthalpy_ev": 0.268}
{"reaction": "fluoromethylcyclopropane (FCC1CC1) + hydrogen ([H][H]) ⇌ CC(C)CF", "type": "opening of the three-membered ring with hydrogen", "reaction_enthalpy_ev": -1.637}
{"reaction": "fluoromethylcyclopropane (FCC1CC1) + chlorine (ClCl) ⇌ FC(Cl)C1CC1 + hydrogen chloride (Cl)", "type": "chlorination of a saturated carbon", "reaction_enthalpy_ev": -1.360}
{"reaction": "fluoromethylcyclopropane (FCC1CC1) + chlorine (ClCl) ⇌ FCC1CC1Cl + hydrogen chloride (Cl)", "type": "chlorination of a saturated carbon", "reaction_enthalpy_ev": -1.182}
{"reaction": "fluoromethylcyclopropane (FCC1CC1) + hydrogen ([H][H]) ⇌ CCCCF", "type": "opening of the three-membered ring with hydrogen", "reaction_enthalpy_ev": -1.574}
{"reaction": "2-dimethylphosphinopyridine (CP(C)c1ccccn1) + nitric acid (O[N+](=O)[O-]) ⇌ CP(C)c1ncccc1[N+](=O)[O-] + water (O)", "type": "nitration of the aromatic ring with nitric acid", "reaction_enthalpy_ev": -1.144}
{"reaction": "2-dimethylphosphinopyridine (CP(C)c1ccccn1) + chlorine (ClCl) ⇌ CP(C)c1ncccc1Cl + hydrogen chloride (Cl)", "type": "chlorination of the aromatic ring", "reaction_enthalpy_ev": -1.225}
{"reaction": "2-dimethylphosphinopyridine (CP(C)c1ccccn1) + chlorine (ClCl) ⇌ CP(CCl)c1ccccn1 + hydrogen chloride (Cl)", "type": "chlorination of a saturated carbon", "reaction_enthalpy_ev": -1.174}
{"reaction": "2-dimethylphosphinopyridine (CP(C)c1ccccn1) + chlorine (ClCl) ⇌ CP(C)c1cc(Cl)ccn1 + hydrogen chloride (Cl)", "type": "chlorination of the aromatic ring", "reaction_enthalpy_ev": -1.273}
{"reaction": "2-dimethylphosphinopyridine (CP(C)c1ccccn1) + nitric acid (O[N+](=O)[O-]) ⇌ CP(C)c1cccc([N+](=O)[O-])n1 + water (O)", "type": "nitration of the aromatic ring with nitric acid", "reaction_enthalpy_ev": -1.267}
{"reaction": "C=C(C)C(CO)CCO ⇌ C=C(C)C(=C)CCO + water (O)", "type": "loss of water", "reaction_enthalpy_ev": 0.190}
{"reaction": "C=C(C)C(CO)CCO + 1,3-butadiene (C=CC=C) ⇌ CC1(C(CO)CCO)CC=CCC1", "type": "Diels-Alder reaction with 1,3-butadiene", "reaction_enthalpy_ev": -1.512}
{"reaction": "C=C(C)C(CO)CCO + water (O) ⇌ CC(CO)C(CO)CCO", "type": "addition of water to the C=C bond", "reaction_enthalpy_ev": -0.193}
{"reaction": "C=C(C)C(CO)CCO + hydrogen bromide (Br) ⇌ CC(C)(Br)C(CO)CCO", "type": "addition of hydrogen bromide to the C=C bond", "reaction_enthalpy_ev": -0.760}
{"reaction": "C=C(C)C(CO)CCO + hydrogen bromide (Br) ⇌ CC(CBr)C(CO)CCO", "type": "addition of hydrogen bromide to the C=C bond", "reaction_enthalpy_ev": -0.545}
{"reaction": "C=C(C)C(CO)CCO + bromine (BrBr) ⇌ CC(Br)(CBr)C(CO)CCO", "type": "addition of bromine to the C=C bond", "reaction_enthalpy_ev": -1.227}
{"reaction": "C=C(C)C(CO)CCO + methane (C) ⇌ C=C(C)C(CC)CO + methanol (CO)", "type": "exchange of groups with methane", "reaction_enthalpy_ev": 0.230}
{"reaction": "C=C(C)C(CO)CCO + hydrogen chloride (Cl) ⇌ CC(CCl)C(CO)CCO", "type": "addition of hydrogen chloride to the C=C bond", "reaction_enthalpy_ev": -0.546}
{"reaction": "COC1CC1=O + hydroxylamine (NO) ⇌ COC1CC1=NO + water (O)", "type": "oxime formation", "reaction_enthalpy_ev": -0.599}
{"reaction": "COC1CC1=O + hydrogen ([H][H]) ⇌ COC1CC1O", "type": "hydrogenation of the C=O bond", "reaction_enthalpy_ev": -1.389}
{"reaction": "COC1CC1=O + methylamine (CN) ⇌ CN=C1CC1OC + water (O)", "type": "imine formation with methylamine", "reaction_enthalpy_ev": -0.294}
{"reaction": "COC1CC1=O + chlorine (ClCl) ⇌ COC1(Cl)CC1=O + hydrogen chloride (Cl)", "type": "chlorination of a saturated carbon", "reaction_enthalpy_ev": -1.330}
{"reaction": "COC1CC1=O + chlorine (ClCl) ⇌ O=C1CC1OCCl + hydrogen chloride (Cl)", "type": "chlorination of a saturated carbon", "reaction_enthalpy_ev": -1.366}
{"reaction": "COC1CC1=O + water (O) ⇌ COC1CC1(O)O", "type": "hydration of the carbonyl group", "reaction_enthalpy_ev": -0.818}
{"reaction": "COC1CC1=O + methanol (CO) ⇌ COC1CC1(O)OC", "type": "addition of methanol to the carbonyl group", "reaction_enthalpy_ev": -1.034}
{"reaction": "COC1CC1=O + hydrogen cyanide (C#N) ⇌ COC1CC1(O)C#N", "type": "addition of hydrogen cyanide to the carbonyl group", "reaction_enthalpy_ev": -1.276}
{"reaction": "c1cc2c(s1)CCC2 + chlorine (ClCl) ⇌ ClC1CCc2sccc21 + hydrogen chloride (Cl)", "type": "chlorination of a saturated carbon", "reaction_enthalpy_ev": -1.350}
{"reaction": "c1cc2c(s1)CCC2 + chlorine (ClCl) ⇌ Clc1csc2c1CCC2 + hydrogen chloride (Cl)", "type": "chlorination of the aromatic ring", "reaction_enthalpy_ev": -1.231}
{"reaction": "c1cc2c(s1)CCC2 + nitric acid (O[N+](=O)[O-]) ⇌ O=[N+]([O-])c1csc2c1CCC2 + water (O)", "type": "nitration of the aromatic ring with nitric acid", "reaction_enthalpy_ev": -1.304}
{"reaction": "c1cc2c(s1)CCC2 + nitric acid (O[N+](=O)[O-]) ⇌ O=[N+]([O-])c1cc2c(s1)CCC2 + water (O)", "type": "nitration of the aromatic ring with nitric acid", "reaction_enthalpy_ev": -1.213}
{"reaction": "c1cc2c(s1)CCC2 + chlorine (ClCl) ⇌ Clc1cc2c(s1)CCC2 + hydrogen chloride (Cl)", "type": "chlorination of the aromatic ring", "reaction_enthalpy_ev": -1.122}
{"reaction": "c1cc2c(s1)CCC2 + chlorine (ClCl) ⇌ ClC1CCc2ccsc21 + hydrogen chloride (Cl)", "type": "chlorination of a saturated carbon", "reaction_enthalpy_ev": -1.335}
{"reaction": "C=CC1=CCC1 + chlorine (ClCl) ⇌ C=CC1=CCC1Cl + hydrogen chloride (Cl)", "type": "chlorination of a saturated carbon", "reaction_enthalpy_ev": -1.334}
{"reaction": "C=CC1=CCC1 + water (O) ⇌ CC(O)C1=CCC1", "type": "addition of water to the C=C bond", "reaction_enthalpy_ev": -0.320}
{"reaction": "C=CC1=CCC1 + 1,3-butadiene (C=CC=C) ⇌ C1=CCC(C2=CCC2)CC1", "type": "Diels-Alder reaction with 1,3-butadiene", "reaction_enthalpy_ev": -1.543}
{"reaction": "C=CC1=CCC1 + hydrogen chloride (Cl) ⇌ C=CC1(Cl)CCC1", "type": "addition of hydrogen chloride to the C=C bond", "reaction_enthalpy_ev": -0.627}
{"reaction": "C=CC1=CCC1 + hydrogen bromide (Br) ⇌ C=CC1(Br)CCC1", "type": "addition of hydrogen bromide to the C=C bond", "reaction_enthalpy_ev": -0.704}
{"reaction": "C=CC1=CCC1 + ethylene (C=C) ⇌ C1=C2CCC2CCC1", "type": "Diels-Alder reaction with ethylene", "reaction_enthalpy_ev": -1.694}
{"reaction": "C=CC1=CCC1 + water (O) ⇌ C=CC1(O)CCC1", "type": "addition of water to the C=C bond", "reaction_enthalpy_ev": -0.464}
{"reaction": "C=CC1=CCC1 + hydrogen bromide (Br) ⇌ C=CC1CCC1Br", "type": "addition of hydrogen bromide to the C=C bond", "reaction_enthalpy_ev": -0.726}
{"reaction": "Cc1cscc1N(C)C + chlorine (ClCl) ⇌ Cc1cscc1N(C)CCl + hydrogen chloride (Cl)", "type": "chlorination of a saturated carbon", "reaction_enthalpy_ev": -1.449}
{"reaction": "Cc1cscc1N(C)C + chlorine (ClCl) ⇌ CN(C)c1cscc1CCl + hydrogen chloride (Cl)", "type": "chlorination of a saturated carbon", "reaction_enthalpy_ev": -1.195}
{"reaction": "Cc1cscc1N(C)C + chlorine (ClCl) ⇌ Cc1csc(Cl)c1N(C)C + hydrogen chloride (Cl)", "type": "chlorination of the aromatic ring", "reaction_enthalpy_ev": -1.012}
{"reaction": "Cc1cscc1N(C)C + nitric acid (O[N+](=O)[O-]) ⇌ Cc1c(N(C)C)csc1[N+](=O)[O-] + water (O)", "type": "nitration of the aromatic ring with nitric acid", "reaction_enthalpy_ev": -1.195}
{"reaction": "Cc1cscc1N(C)C + nitric acid (O[N+](=O)[O-]) ⇌ Cc1csc([N+](=O)[O-])c1N(C)C + water (O)", "type": "nitration of the aromatic ring with nitric acid", "reaction_enthalpy_ev": -1.040}
{"reaction": "Cc1cscc1N(C)C + chlorine (ClCl) ⇌ Cc1c(N(C)C)csc1Cl + hydrogen chloride (Cl)", "type": "chlorination of the aromatic ring", "reaction_enthalpy_ev": -1.161}
{"reaction": "Cc1cccc(CO)n1 + nitric acid (O[N+](=O)[O-]) ⇌ Cc1nc(CO)ccc1[N+](=O)[O-] + water (O)", "type": "nitration of the aromatic ring with nitric acid", "reaction_enthalpy_ev": -1.142}
{"reaction": "Cc1cccc(CO)n1 + chlorine (ClCl) ⇌ Cc1cc(Cl)cc(CO)n1 + hydrogen chloride (Cl)", "type": "chlorination of the aromatic ring", "reaction_enthalpy_ev": -1.271}
{"reaction": "Cc1cccc(CO)n1 + chlorine (ClCl) ⇌ Cc1ccc(Cl)c(CO)n1 + hydrogen chloride (Cl)", "type": "chlorination of the aromatic ring", "reaction_enthalpy_ev": -1.251}
{"reaction": "Cc1cccc(CO)n1 + chlorine (ClCl) ⇌ OCc1cccc(CCl)n1 + hydrogen chloride (Cl)", "type": "chlorination of a saturated carbon", "reaction_enthalpy_ev": -1.113}
{"reaction": "Cc1cccc(CO)n1 + nitric acid (O[N+](=O)[O-]) ⇌ Cc1ccc([N+](=O)[O-])c(CO)n1 + water (O)", "type": "nitration of the aromatic ring with nitric acid", "reaction_enthalpy_ev": -1.170}